## Conformers, calculated (isolated molecules, atoms numbered as in the SMILES, hydrogens last, from a machine-learned potential, ±0.1 kcal/mol)

### COC(=O)N1CC[C@H](O)C1

conformer	shape	energy above the lowest (kcal/mol)
1	C1-O2-C3-O4 1°; O2-C3-N5-C6 -8°; C7-C8-O9-H19 -171°	0.00
2	C1-O2-C3-O4 0°; O2-C3-N5-C6 179°; C7-C8-O9-H19 62°	0.51
3	C1-O2-C3-O4 0°; O2-C3-N5-C6 6°; C7-C8-O9-H19 -70°	0.76
4	C1-O2-C3-O4 -1°; O2-C3-N5-C6 0°; C7-C8-O9-H19 174°	1.33
5	C1-O2-C3-O4 0°; O2-C3-N5-C6 178°; C7-C8-O9-H19 71°	1.35

### CCc1cccc(C=O)n1

conformer	shape	energy above the lowest (kcal/mol)
1	C1-C2-C3-C4 -102°; C6-C7-C8-O9 0°	0.00
2	C1-C2-C3-C4 -110°; C6-C7-C8-O9 -179°	4.06

### C=CC[C@@H]1CC[C@H](SC)CC1

conformer	shape	energy above the lowest (kcal/mol)
1	C1-C2-C3-C4 -120°; C2-C3-C4-C5 -173°; C6-C7-S8-C9 166°; C3 on C4 equatorial; S8 on C7 axial	0.00
2	C1-C2-C3-C4 113°; C2-C3-C4-C5 -174°; C6-C7-S8-C9 71°; C3 on C4 equatorial; S8 on C7 axial	0.47
3	C1-C2-C3-C4 112°; C2-C3-C4-C5 -175°; C6-C7-S8-C9 166°; C3 on C4 equatorial; S8 on C7 axial	0.47
4	C1-C2-C3-C4 120°; C2-C3-C4-C5 -63°; C6-C7-S8-C9 169°; C3 on C4 axial; S8 on C7 equatorial	0.63
5	C1-C2-C3-C4 -112°; C2-C3-C4-C5 -62°; C6-C7-S8-C9 169°; C3 on C4 axial; S8 on C7 equatorial	1.40